# Computed isomers of C16H23N3O (isolated molecules, 298.15 K, ±0.3 kcal/mol)

isomer: ΔH relative to the lowest isomer listed (kcal/mol)
- CO[C@]12CCC[C@H](/N=C/c3cncnc3C)[C@H]1CCC2: 0.0
- CO[C@]12CCC[C@H]1[C@@H](/N=C/c1cncnc1C)CCC2: 0.3
- CO[C@]12CCC[C@H](/N=C\c3cncnc3C)[C@H]1CCC2: 4.4
- CO[C@]12CCC[C@H]1[C@@H](/N=C\c1cncnc1C)CCC2: 5.1